**Conformers, calculated (gas phase, atoms numbered as in the SMILES, hydrogens last, ±0.4 kJ/mol)**

**CC(C)c1nnc(Cl)cc1/C(=C/c1ncco1)CS(C)(=O)=O**

| conformer | shape | relative energy (kJ/mol) |
| --- | --- | --- |
| 1 | C1-C2-C4-N5 -55°; C9-C10-C11-C12 -120°; C11-C12-C13-N14 7°; C10-C11-C18-S19 78°; C11-C18-S19-C20 71° | 0.0 |
| 2 | C1-C2-C4-N5 59°; C9-C10-C11-C12 -70°; C11-C12-C13-N14 -4°; C10-C11-C18-S19 -80°; C11-C18-S19-C20 -71° | 1.2 |
| 3 | C1-C2-C4-N5 -56°; C9-C10-C11-C12 -118°; C11-C12-C13-N14 -2°; C10-C11-C18-S19 82°; C11-C18-S19-C20 168° | 5.7 |
| 4 | C1-C2-C4-N5 -68°; C9-C10-C11-C12 122°; C11-C12-C13-N14 -177°; C10-C11-C18-S19 -80°; C11-C18-S19-C20 -69° | 9.6 |
| 5 | C1-C2-C4-N5 60°; C9-C10-C11-C12 -68°; C11-C12-C13-N14 -178°; C10-C11-C18-S19 -82°; C11-C18-S19-C20 -69° | 10.3 |

**CC(C)c1nnc(Cl)cc1/C(=C\c1ncco1)CS(C)(=O)=O**

| conformer | shape | relative energy (kJ/mol) |
| --- | --- | --- |
| 1 | C1-C2-C4-N5 65°; C9-C10-C11-C12 -77°; C11-C12-C13-N14 -11°; C10-C11-C18-S19 -66°; C11-C18-S19-C20 88° | 0.0 |
| 2 | C1-C2-C4-N5 -56°; C9-C10-C11-C12 -82°; C11-C12-C13-N14 176°; C10-C11-C18-S19 -85°; C11-C18-S19-C20 -70° | 1.3 |
| 3 | C1-C2-C4-N5 -53°; C9-C10-C11-C12 -82°; C11-C12-C13-N14 -7°; C10-C11-C18-S19 -98°; C11-C18-S19-C20 171° | 2.1 |
| 4 | C1-C2-C4-N5 -59°; C9-C10-C11-C12 -114°; C11-C12-C13-N14 -166°; C10-C11-C18-S19 71°; C11-C18-S19-C20 -79° | 2.9 |
| 5 | C1-C2-C4-N5 -59°; C9-C10-C11-C12 -83°; C11-C12-C13-N14 -7°; C10-C11-C18-S19 -85°; C11-C18-S19-C20 -69° | 3.8 |

**NS(=O)(=O)c1nnn(CCO)n1**

| conformer | shape | relative energy (kJ/mol) |
| --- | --- | --- |
| 1 | H13-N1-S2-O3 46°; N1-S2-C5-N6 -15°; N7-N8-C9-C10 132°; N8-C9-C10-O11 74°; C9-C10-O11-H19 -61°; hydrogen bond O11-H···N12 2.21 Å | 0.0 |
| 2 | H13-N1-S2-O3 48°; N1-S2-C5-N6 7°; N7-N8-C9-C10 -120°; N8-C9-C10-O11 64°; C9-C10-O11-H19 -163° | 4.7 |
| 3 | H13-N1-S2-O3 5°; N1-S2-C5-N6 58°; N7-N8-C9-C10 -138°; N8-C9-C10-O11 -74°; C9-C10-O11-H19 61°; hydrogen bond O11-H···N12 2.19 Å | 5.3 |
| 4 | H13-N1-S2-O3 47°; N1-S2-C5-N6 3°; N7-N8-C9-C10 -103°; N8-C9-C10-O11 179°; C9-C10-O11-H19 83° | 9.5 |
| 5 | H13-N1-S2-O3 -136°; N1-S2-C5-N6 174°; N7-N8-C9-C10 -128°; N8-C9-C10-O11 -72°; C9-C10-O11-H19 56°; hydrogen bond O11-H···N12 2.16 Å | 9.6 |

**CS[C@H]1C[C@H](NN)S[C@H]1C(C)(C)C**

| conformer | shape | relative energy (kJ/mol) |
| --- | --- | --- |
| 1 | C1-S2-C3-C4 73°; C4-C5-N6-N7 -177°; C5-N6-N7-H22 -78°; S8-C9-C10-C11 49° | 0.0 |
| 2 | C1-S2-C3-C4 75°; C4-C5-N6-N7 179°; C5-N6-N7-H22 83°; S8-C9-C10-C11 -71° | 1.5 |
| 3 | C1-S2-C3-C4 -55°; C4-C5-N6-N7 -72°; C5-N6-N7-H22 -32°; S8-C9-C10-C11 -68° | 5.2 |
| 4 | C1-S2-C3-C4 69°; C4-C5-N6-N7 -60°; C5-N6-N7-H22 -78°; S8-C9-C10-C11 70° | 6.5 |
| 5 | C1-S2-C3-C4 68°; C4-C5-N6-N7 -67°; C5-N6-N7-H22 84°; S8-C9-C10-C11 -167° | 7.9 |

**CS[C@H]1C[C@@H](NN)S[C@H]1C(C)(C)C**

| conformer | shape | relative energy (kJ/mol) |
| --- | --- | --- |
| 1 | C1-S2-C3-C4 65°; C4-C5-N6-N7 -180°; C5-N6-N7-H22 159°; S8-C9-C10-C11 -68° | 0.0 |
| 2 | C1-S2-C3-C4 71°; C4-C5-N6-N7 70°; C5-N6-N7-H22 31°; S8-C9-C10-C11 171° | 11.1 |
| 3 | C1-S2-C3-C4 162°; C4-C5-N6-N7 -180°; C5-N6-N7-H22 -83°; S8-C9-C10-C11 74° | 11.5 |
| 4 | C1-S2-C3-C4 160°; C4-C5-N6-N7 64°; C5-N6-N7-H22 -159°; S8-C9-C10-C11 -161° | 13.1 |
| 5 | C1-S2-C3-C4 67°; C4-C5-N6-N7 -65°; C5-N6-N7-H22 32°; S8-C9-C10-C11 -68° | 14.8 |

**CS[C@H]1C[C@@H](NN)S[C@@H]1C(C)(C)C**

| conformer | shape | relative energy (kJ/mol) |
| --- | --- | --- |
| 1 | C1-S2-C3-C4 70°; C4-C5-N6-N7 -48°; C5-N6-N7-H22 -148°; S8-C9-C10-C11 -67° | 0.0 |
| 2 | C1-S2-C3-C4 61°; C4-C5-N6-N7 179°; C5-N6-N7-H22 -34°; S8-C9-C10-C11 -59° | 1.5 |
| 3 | C1-S2-C3-C4 61°; C4-C5-N6-N7 -178°; C5-N6-N7-H22 157°; S8-C9-C10-C11 -58° | 2.4 |
| 4 | C1-S2-C3-C4 -69°; C4-C5-N6-N7 67°; C5-N6-N7-H22 30°; S8-C9-C10-C11 -63° | 2.7 |
| 5 | C1-S2-C3-C4 79°; C4-C5-N6-N7 -171°; C5-N6-N7-H22 34°; S8-C9-C10-C11 60° | 6.5 |